## Reaction energies (computed, gas phase, 298.15 K, machine-learned potential, ±0.6 kcal/mol)

reaction: heat of reaction (kcal/mol)
CC(=O)CC(C)Br + chlorine, ClCl → CC(=O)C(Cl)C(C)Br + hydrogen chloride, Cl: -26.9
CC(=O)CCC(Br)C(C)=O + hydrogen, [H][H] → CC(=O)C(Br)CCC(C)O: -13.0
CC(=O)CCC(S)Br + methylamine, CN → CN=C(C)CCC(S)Br + water, O: -0.5
CC(=O)NC(Br)CS(C)(=O)=O + water, O → acetic acid, CC(=O)O + CS(=O)(=O)CC(N)Br: 2.6
CC(=O)NC(Br)C[Si](C)(C)C + methane, C → ethane, CC + C[Si](C)(C)CC(Br)NC=O: 9.6
CC(=O)OC(Br)CC(N)=O + methane, C → CC(=O)OC(C)Br + acetamide, CC(N)=O: 1.7
CC(=O)OCC(C)Br → CC=COC(C)=O + hydrogen bromide, Br: 16.8
CC(Br)B(O)O + chlorine, ClCl → CC(Cl)(Br)B(O)O + hydrogen chloride, Cl: -27.3